Bond lengths and angles, computed (gas phase, atoms numbered as in the SMILES, hydrogens last)

**CC(=O)[C@H]1CCC(=O)[C@@H](CO)C1**

| bond | length (Å) |
| --- | --- |
| C1-C2 | 1.507 |
| C2=O3 | 1.211 |
| C2-C4 | 1.519 |
| C4-C5 | 1.534 |
| C5-C6 | 1.530 |
| C6-C7 | 1.509 |
| C7=O8 | 1.215 |
| C7-C9 | 1.516 |
| C9-C10 | 1.520 |
| C10-O11 | 1.411 |
| C9-C12 | 1.533 |
| C12-C4 | 1.523 |
| C1-H13 | 1.090 |
| C1-H14 | 1.091 |
| C1-H15 | 1.085 |
| C4-H16 | 1.096 |
| C5-H17 | 1.091 |
| C5-H18 | 1.093 |
| C6-H19 | 1.094 |
| C6-H20 | 1.088 |
| C9-H21 | 1.097 |
| C10-H22 | 1.089 |
| C10-H23 | 1.094 |
| O11-H24 | 0.962 |
| C12-H25 | 1.091 |
| C12-H26 | 1.092 |

| angle | value (degrees) |
| --- | --- |
| C1-C2-O3 | 121.9 |
| C1-C2-C4 | 116.8 |
| O3-C2-C4 | 121.4 |
| C2-C4-C5 | 108.7 |
| C2-C4-C12 | 111.6 |
| C5-C4-C12 | 110.1 |
| C4-C5-C6 | 111.0 |
| C5-C6-C7 | 111.0 |
| C6-C7-O8 | 122.0 |
| C6-C7-C9 | 115.6 |
| O8-C7-C9 | 122.4 |
| C7-C9-C10 | 111.5 |
| C7-C9-C12 | 109.9 |
| C10-C9-C12 | 111.7 |

**O=[N+]([O-])c1nsnc1CO**

| bond | length (Å) |
| --- | --- |
| O1=N2 | 1.211 |
| N2-O3 | 1.231 |
| N2-C4 | 1.460 |
| C4:N5 | 1.311 |
| N5:S6 | 1.615 |
| S6:N7 | 1.626 |
| N7:C8 | 1.324 |
| C8-C9 | 1.504 |
| C9-O10 | 1.408 |
| C8:C4 | 1.426 |
| C9-H11 | 1.086 |
| C9-H12 | 1.092 |
| O10-H13 | 0.961 |

| angle | value (degrees) |
| --- | --- |
| O1-N2-O3 | 125.6 |
| O1-N2-C4 | 118.4 |
| O3-N2-C4 | 116.1 |
| N2-C4-N5 | 118.5 |
| N2-C4-C8 | 125.3 |
| N5-C4-C8 | 116.2 |
| C4-N5-S6 | 105.7 |
| N5-S6-N7 | 99.5 |
| S6-N7-C8 | 108.0 |
| N7-C8-C9 | 120.3 |
| N7-C8-C4 | 110.6 |
| C9-C8-C4 | 129.0 |
| C8-C9-O10 | 112.1 |

**O=C(O)[C@H]1CCC1=O**

| bond | length (Å) |
| --- | --- |
| O1=C2 | 1.204 |
| C2-O3 | 1.344 |
| C2-C4 | 1.500 |
| C4-C5 | 1.546 |
| C5-C6 | 1.552 |
| C6-C7 | 1.521 |
| C7=O8 | 1.193 |
| C7-C4 | 1.557 |
| O3-H9 | 0.966 |
| C4-H10 | 1.086 |
| C5-H11 | 1.086 |
| C5-H12 | 1.084 |
| C6-H13 | 1.090 |
| C6-H14 | 1.087 |

| angle | value (degrees) |
| --- | --- |
| O1-C2-O3 | 123.2 |
| O1-C2-C4 | 125.0 |
| O3-C2-C4 | 111.7 |
| C2-C4-C5 | 113.8 |
| C2-C4-C7 | 109.8 |
| C5-C4-C7 | 86.8 |
| C4-C5-C6 | 91.1 |
| C5-C6-C7 | 87.9 |
| C6-C7-O8 | 135.3 |
| C6-C7-C4 | 91.9 |
| O8-C7-C4 | 132.7 |

**O=CNC(=O)O**

| bond | length (Å) |
| --- | --- |
| O1=C2 | 1.217 |
| C2-N3 | 1.361 |
| N3-C4 | 1.418 |
| C4=O5 | 1.195 |
| C4-O6 | 1.320 |
| C2-H7 | 1.094 |
| N3-H8 | 1.006 |
| O6-H9 | 0.982 |

| angle | value (degrees) |
| --- | --- |
| O1-C2-N3 | 124.4 |
| C2-N3-C4 | 126.7 |
| N3-C4-O5 | 120.1 |
| N3-C4-O6 | 114.7 |
| O5-C4-O6 | 125.2 |